Geometry, computed (isolated molecules, Å, at the energy minimum)

**OCN1CCCCC[C@]1(Cl)B(O)O, C7H15BClNO3**

28
OCN1CCCCC[C@]1(Cl)B(O)O C7H15BClNO3
O 0.261 0.927 3.030
C 1.123 0.623 1.966
N 0.403 0.449 0.721
C 0.099 1.697 0.021
C -1.289 1.715 -0.607
C -1.351 1.136 -2.021
C -0.420 -0.053 -2.240
C -0.407 -1.050 -1.083
C 0.535 -0.754 0.083
Cl 2.371 -0.873 -0.796
B 0.554 -2.008 1.078
O -0.383 -1.991 2.072
O 1.367 -3.073 0.935
H -0.348 0.185 3.099
H 1.704 -0.280 2.164
H 1.818 1.458 1.887
H 0.148 2.472 0.783
H 0.877 1.910 -0.720
H -1.648 2.745 -0.628
H -1.957 1.170 0.062
H -2.381 0.843 -2.235
H -1.097 1.913 -2.745
H -0.723 -0.577 -3.146
H 0.601 0.285 -2.415
H -1.410 -1.148 -0.654
H -0.124 -2.033 -1.458
H -0.353 -2.799 2.592
H 2.031 -2.890 0.257

Rotational constants (GHz): 0.810, 0.637, 0.495

**N#CC[C@H]1NC(=O)[C@H]1[SiH3], C5H8N2OSi**

17
N#CC[C@H]1NC(=O)[C@H]1[SiH3] C5H8N2OSi
N 3.265 1.053 1.771
C 2.230 0.578 1.572
C 0.914 0.023 1.258
C 0.236 0.853 0.175
N 0.891 0.779 -1.128
C -0.228 0.369 -1.809
O -0.452 0.174 -2.971
C -1.039 0.269 -0.505
Si -1.664 -1.452 -0.085
H 0.307 0.014 2.164
H 1.043 -1.005 0.919
H 0.096 1.876 0.526
H 1.749 1.189 -1.461
H -1.873 0.971 -0.508
H -2.804 -1.766 -0.959
H -0.584 -2.437 -0.284
H -2.089 -1.488 1.329

Rotational constants (GHz): 2.166, 0.919, 0.694

**COC(=O)[C@H]1CCN(S(C)(=O)=O)C1, C7H13NO4S**

26
COC(=O)[C@H]1CCN(S(C)(=O)=O)C1 C7H13NO4S
C -2.888 -2.726 1.957
O -1.546 -2.373 1.595
C -1.448 -1.275 0.836
O -2.395 -0.622 0.476
C -0.020 -0.968 0.470
C 0.219 -1.075 -1.042
C 1.498 -0.273 -1.256
N 1.481 0.703 -0.151
S 2.047 2.204 -0.382
C 0.839 3.035 -1.372
O 2.054 2.843 0.893
O 3.229 2.083 -1.172
C 0.342 0.488 0.749
H -2.799 -3.616 2.568
H -3.477 -2.925 1.066
H -3.350 -1.917 2.517
H 0.650 -1.634 1.010
H -0.619 -0.604 -1.556
H 0.308 -2.103 -1.386
H 1.523 0.222 -2.226
H 2.390 -0.892 -1.176
H 1.212 4.041 -1.545
H -0.102 3.074 -0.830
H 0.728 2.511 -2.318
H 0.635 0.673 1.778
H -0.511 1.126 0.498

Rotational constants (GHz): 1.877, 0.333, 0.320

**CC(C)CC(=O)NCS, C6H13NOS**

22
CC(C)CC(=O)NCS C6H13NOS
C 1.661 0.773 1.118
C 1.363 -0.644 0.647
C 2.640 -1.358 0.228
C 0.364 -0.633 -0.509
C -0.974 -0.072 -0.089
O -1.545 -0.428 0.928
N -1.509 0.879 -0.909
C -2.849 1.344 -0.676
S -4.158 0.181 -1.175
H 2.104 1.360 0.310
H 2.367 0.764 1.948
H 0.757 1.281 1.453
H 0.898 -1.194 1.467
H 3.121 -0.836 -0.602
H 2.438 -2.381 -0.090
H 3.352 -1.396 1.053
H 0.774 -0.067 -1.349
H 0.186 -1.655 -0.852
H -1.122 0.976 -1.831
H -2.961 1.553 0.382
H -3.018 2.254 -1.244
H -3.888 -0.702 -0.207

Rotational constants (GHz): 3.769, 0.542, 0.529

**CO[C@H]1CCC=C1O, C6H10O2**

18
CO[C@H]1CCC=C1O C6H10O2
C 0.261 1.529 -2.012
O 0.444 0.226 -1.502
C 0.397 0.189 -0.086
C -0.987 0.370 0.540
C -0.999 -0.596 1.744
C 0.029 -1.630 1.369
C 0.778 -1.191 0.357
O 1.827 -1.813 -0.229
H -0.729 1.917 -1.758
H 0.353 1.470 -3.092
H 1.019 2.213 -1.619
H 1.118 0.925 0.300
H -1.207 1.399 0.817
H -1.720 0.043 -0.199
H -0.721 -0.073 2.663
H -1.988 -1.023 1.910
H 0.162 -2.572 1.876
H 1.960 -1.383 -1.080

Rotational constants (GHz): 3.061, 1.854, 1.213

**C=C(CO/C=C/CC)P(C)C, C9H17OP**

28
C=C(CO/C=C/CC)P(C)C C9H17OP
C 2.593 2.331 -0.815
C 1.346 1.854 -0.731
C 1.074 0.623 0.080
O 0.471 -0.363 -0.746
C 0.084 -1.503 -0.115
C 0.225 -1.818 1.175
C -0.281 -3.115 1.732
C -1.377 -2.909 2.773
P 0.009 2.787 -1.571
C -1.450 2.295 -0.567
C -0.279 1.720 -3.043
H 3.429 1.807 -0.367
H 2.803 3.258 -1.331
H 2.003 0.231 0.505
H 0.394 0.855 0.907
H -0.382 -2.182 -0.816
H 0.696 -1.133 1.867
H 0.546 -3.664 2.187
H -0.656 -3.736 0.917
H -1.694 -3.857 3.206
H -1.025 -2.272 3.585
H -2.246 -2.427 2.326
H -2.340 2.703 -1.044
H -1.380 2.729 0.430
H -1.558 1.213 -0.489
H -1.145 2.108 -3.581
H -0.448 0.681 -2.770
H 0.585 1.785 -3.702

Rotational constants (GHz): 1.715, 0.405, 0.378